# Geometry, computed (gas phase, Å, at the energy minimum)

48
C13H24N7O2PS
C -2.635 1.327 -0.870
H 0.368 -1.360 -2.526
C 0.589 -2.234 -1.917
N 0.361 1.245 2.604
C 0.190 -0.866 2.668
N 4.287 -2.005 -1.802
H -1.478 1.919 -3.712
C -0.119 3.069 -0.862
N -0.766 3.029 -2.171
H 2.696 -4.893 2.029
H 0.582 2.237 -0.732
H -0.930 0.139 -1.387
C -1.904 1.823 3.164
C -1.142 3.077 0.266
O 0.309 1.082 -3.110
H -3.200 2.166 -1.279
H 2.426 -0.458 0.246
C -1.883 1.755 0.394
C 1.905 -4.324 2.519
H 1.330 -2.852 -2.442
H 0.505 -3.603 0.257
H 1.836 -0.039 -1.368
O 0.481 -2.157 2.570
C 1.399 -2.979 0.195
H 0.469 3.985 -0.803
H 2.199 -3.584 -0.269
H -2.209 0.065 -2.570
H -1.425 2.794 3.252
H -2.472 1.599 4.062
N 1.039 0.143 2.375
P 1.971 -2.612 1.908
H 0.734 1.568 -3.821
N 1.067 -1.807 -0.605
H -1.166 0.960 0.616
C 2.165 -0.861 -0.733
S -3.065 1.751 1.779
H 2.095 -4.331 3.590
H -0.320 -2.819 -1.788
C -0.928 1.748 -2.784
H 0.941 -4.789 2.316
N -1.001 -0.452 3.075
C 3.377 -1.463 -1.335
H -3.349 0.549 -0.597
H -0.618 3.290 1.199
C -1.675 0.746 -1.907
N -0.828 0.866 3.029
H -1.863 3.877 0.088
H -0.346 3.681 -2.815
SMILES: CN(CC#N)C[P@](C)Oc1nnn(CS[C@@H]2CCN[C@@H](O)CC2)n1

43
C15H23N3O2
H 0.276 -0.535 3.104
H 1.431 -1.442 0.461
C -0.203 1.436 -3.181
C 1.247 0.636 1.029
H 1.898 -3.055 2.653
C -0.590 -0.803 0.313
H 2.913 1.890 1.447
H 0.292 -0.414 -1.592
C 0.738 -0.819 1.039
N -3.938 2.159 -1.311
C -2.229 0.565 -1.864
O 0.038 2.483 -4.081
C -3.461 0.913 -1.310
C -0.526 -1.018 -1.197
C 3.116 0.202 2.767
H -3.114 -1.895 -0.702
C -3.164 3.078 -1.873
C 2.706 0.818 1.430
H -4.086 0.162 -0.847
H 1.707 -2.114 4.110
H -0.234 -2.058 -1.367
H -3.527 4.096 -1.874
H 3.346 0.394 0.651
H -3.598 -1.614 -2.390
C 3.163 -1.327 2.733
H 0.599 1.204 1.701
O -1.642 -0.596 0.875
H -0.519 3.215 -3.782
N -1.983 2.863 -2.449
H 2.451 0.546 3.564
H 4.110 0.578 3.015
C 1.836 -2.031 3.029
H 3.530 -1.632 1.749
H -0.221 0.488 -3.722
H 3.903 -1.688 3.449
H -2.305 -2.754 -2.026
C -1.514 1.616 -2.457
H 1.113 1.070 0.033
H -0.239 -2.075 2.493
C -2.755 -1.807 -1.730
C 0.585 -1.361 2.462
H 0.609 1.384 -2.443
N -1.758 -0.760 -1.910
SMILES: CN(CC(=O)C1CCCCCC1)c1cncnc1CO

38
C13H20N2O3
H 1.757 -3.875 -2.331
H -4.352 2.349 0.031
H 3.185 -2.005 0.491
N 0.469 0.363 -0.481
C 2.023 -2.845 -2.090
H -2.087 2.482 3.005
C -2.371 2.187 0.872
C 1.667 -1.790 -3.158
H -3.147 1.725 -1.103
C 2.309 -1.494 0.089
C -1.980 3.623 0.510
C -0.486 0.508 1.575
H 0.568 -2.441 2.221
H 2.281 -2.188 2.604
H 1.087 -1.040 3.190
H -3.140 1.117 2.599
H -2.847 4.276 0.611
C -1.174 1.299 0.717
H -1.621 3.679 -0.516
O -0.629 1.239 -0.508
H 3.594 -0.656 -3.065
C 0.548 -0.053 0.766
C 1.347 -1.689 2.357
C -3.480 1.702 -0.067
O 3.431 -2.589 -2.244
H -1.193 3.988 1.170
H -0.682 0.344 2.618
H 1.154 -0.918 -2.760
H -3.776 0.682 0.176
C -2.857 2.132 2.317
H 3.604 -1.987 -4.250
C 3.186 -1.637 -3.308
H 2.677 -0.718 -0.582
N 1.563 -0.889 1.164
C 1.498 -2.501 -0.717
H -3.731 2.772 2.432
O 0.463 -2.974 -0.310
H 1.140 -2.178 -4.023
SMILES: CN(CC(=O)[C@H]1CCO1)c1cc(C(C)(C)C)on1

55
C15H33N4OPSi
C 1.993 0.602 1.054
H -0.789 -2.866 -4.130
N 0.476 -1.667 -2.994
H -0.406 2.749 0.726
H 2.912 1.180 0.947
C 1.213 -1.588 -1.764
C 1.965 0.168 -4.409
H -0.978 -0.865 4.352
H 1.919 -0.757 -1.779
H -3.858 0.536 1.969
C -2.947 -0.056 2.071
H 1.228 1.881 2.615
C 1.385 0.813 2.436
C 0.697 -1.900 3.402
H -2.152 2.708 0.529
H -0.783 -1.824 1.815
H 0.364 -2.879 3.742
H -2.853 -0.689 1.188
C 1.099 -1.632 0.816
C 0.039 -0.651 4.022
C -1.692 2.222 3.683
H 2.966 -1.136 1.465
H 0.287 2.601 -4.139
H 1.303 0.952 0.281
C -0.352 -2.852 -3.135
C 0.361 -1.427 -0.508
C -0.217 1.043 -2.913
H 2.566 0.332 -3.512
N 2.304 -0.801 0.776
P 0.247 -0.362 -4.044
H 1.785 -1.854 3.481
H 1.831 -2.484 -1.625
H -3.068 -0.700 2.944
H 2.126 0.489 3.176
N -0.511 2.299 -3.597
H -0.826 2.873 3.819
H 0.569 -0.136 4.823
H -2.563 2.862 3.530
H -1.162 1.450 -0.204
H -1.101 0.735 -2.354
O -0.822 -1.174 -0.560
H 2.450 -0.583 -5.031
N -1.615 2.232 -4.498
H 0.582 1.235 -2.188
H 0.262 -3.749 -3.015
H -1.692 1.303 -4.903
H 1.932 1.100 -4.975
C 0.073 0.031 2.616
H -1.843 1.672 4.613
H 1.431 -2.677 0.805
H -2.451 2.396 -3.952
Si -1.459 1.062 2.230
H -1.160 -2.883 -2.400
C 0.206 -1.416 2.024
C -1.269 2.083 0.676
SMILES: CN(CC(=O)[C@H]1NCC[C@]2([Si](C)(C)C)CC[C@H]12)[P@](C)CNN